Isomers, computed (gas phase, 298.15 K):

**C6H11FO2 (±0.8 kJ/mol)**

isomer,ΔH relative to the lowest isomer listed (kJ/mol)
C=CC[C@@H](O)[C@@H](O)CF,3
C=CC[C@@H](O)[C@H](O)CF,0

**C5H7FO4 (±1.9 kJ/mol)**

isomer,ΔH relative to the lowest isomer listed (kJ/mol)
O=C(OO)[C@@H]1C[C@@H](F)CO1,323
COC(=O)COC(=O)CF,69
O=C(O)C[C@@H](O)C(=O)CF,41
COC(=O)CC(=O)OCF,39
CC(=O)OCC(=O)OCF,28
O=C(O)CCOC(=O)CF,16
O=C(O)CC(=O)C[C@@H](O)F,0

**C7H8N4O2 (±2 kJ/mol)**

isomer,ΔH relative to the lowest isomer listed (kJ/mol)
CCOC#Cn1nnnc1C(C)=O,539
c1noc(CCCc2nnco2)n1,286
C=CCNc1nncc(C(=O)O)n1,226
CC(=O)Nc1cc(/C=N/O)ncn1,200
CC(=O)Cc1nncc(C(N)=O)n1,163
O=C(O)N[C@@H]1Cc2nnccc2N1,111
CC(=O)CC(=O)Nc1ncncn1,61
NC(=O)CC(=O)Nc1ccncn1,0

**C4H6F3NO3 (±2 kJ/mol)**

isomer,ΔH relative to the lowest isomer listed (kJ/mol)
N[C@@H](C(=O)OCO)C(F)(F)F,29
O=C(O)[C@@H](CO)NC(F)(F)F,3
O=C(O)N(CCO)C(F)(F)F,2
O=C(NCO)OCC(F)(F)F,0